**Calculated conformers (gas phase, atoms numbered as in the SMILES, hydrogens last, from a machine-learned potential, ±0.1 kcal/mol)**

COC(=O)c1cnc(B(O)O)cc1C:

conformer: shape, ΔE (kcal/mol)
- 1: C1-O2-C3-O4 0°; O2-C3-C5-C6 0°; N7-C8-B9-O10 180°; C8-B9-O10-H19 180°; C8-B9-O11-H20 0°; hydrogen bond O11-H···N7 2.23 Å, 0.00
- 2: C1-O2-C3-O4 0°; O2-C3-C5-C6 -175°; N7-C8-B9-O10 -179°; C8-B9-O10-H19 180°; C8-B9-O11-H20 0°; hydrogen bond O11-H···N7 2.23 Å, 1.08

COC(=O)c1cnc(B(O)O)cn1:

- 1: C1-O2-C3-O4 0°; O2-C3-C5-C6 -177°; N7-C8-B9-O10 180°; C8-B9-O10-H18 180°; C8-B9-O11-H19 0°; hydrogen bond O11-H···N7 2.28 Å, 0.00
- 2: C1-O2-C3-O4 0°; O2-C3-C5-C6 -3°; N7-C8-B9-O10 0°; C8-B9-O10-H18 0°; C8-B9-O11-H19 180°; hydrogen bond O10-H···N7 2.28 Å, 1.15

COC(=O)c1cnc(C(F)(F)F)c(F)n1:

- 1: C1-O2-C3-O4 0°; O2-C3-C5-C6 -180°; N7-C8-C9-F10 -120°, 0.00
- 2: C1-O2-C3-O4 0°; O2-C3-C5-C6 0°; N7-C8-C9-F10 -120°, 0.98

COC(=O)c1cnc(C)[nH]1:

- 1: C1-O2-C3-O4 0°; O2-C3-C5-C6 0°, 0.00
- 2: C1-O2-C3-O4 0°; O2-C3-C5-C6 -180°, 1.34

COC(=O)c1cnc(/C=C/[C@@]2(S(N)(=O)=O)C[C@H]2C(F)(F)F)[nH]1:

- 1: C1-O2-C3-O4 0°; O2-C3-C5-C6 0°; N7-C8-C9-C10 4°; C9-C10-C11-S12 71°; C10-C11-S12-N13 58°, 0.00
- 2: C1-O2-C3-O4 0°; O2-C3-C5-C6 0°; N7-C8-C9-C10 -1°; C9-C10-C11-S12 -87°; C10-C11-S12-N13 -56°, 0.08
- 3: C1-O2-C3-O4 0°; O2-C3-C5-C6 0°; N7-C8-C9-C10 -3°; C9-C10-C11-S12 -93°; C10-C11-S12-N13 -56°, 0.09
- 4: C1-O2-C3-O4 0°; O2-C3-C5-C6 0°; N7-C8-C9-C10 3°; C9-C10-C11-S12 93°; C10-C11-S12-N13 -65°, 0.59
- 5: C1-O2-C3-O4 0°; O2-C3-C5-C6 -1°; N7-C8-C9-C10 175°; C9-C10-C11-S12 87°; C10-C11-S12-N13 -66°, 0.85

COC(=O)c1cnc(Cl)c2c1CCC2:

- 1: C1-O2-C3-O4 -1°; O2-C3-C5-C6 -9°, 0.00
- 2: C1-O2-C3-O4 0°; O2-C3-C5-C6 -172°, 0.78